# Conformers of C[C@H]1CC[C@]2(C(F)F)CC[C@@H]2C[C@H]1O (calculated, isolated molecules, atoms numbered as in the SMILES, hydrogens last, ±0.1 kcal/mol)

| conformer | shape | relative energy (kcal/mol) |
| --- | --- | --- |
| 1 | C4-C5-C6-F7 -60°; C12-C13-O14-H32 -167° | 0.00 |
| 2 | C4-C5-C6-F7 69°; C12-C13-O14-H32 69° | 0.67 |
| 3 | C4-C5-C6-F7 -63°; C12-C13-O14-H32 57° | 1.52 |
| 4 | C4-C5-C6-F7 -175°; C12-C13-O14-H32 -170° | 3.50 |
| 5 | C4-C5-C6-F7 60°; C12-C13-O14-H32 -172° | 4.40 |